Effects of one substituent (computed, isolated molecules, 298.15 K, from a machine-learned potential, ±0.02 eV)

**Bond dissociation enthalpy**

| substituent | molecule | product | bond dissociation enthalpy (eV) |
| --- | --- | --- | --- |
| vinyl | C=CCC(=O)Nc1cccc(N(C)C)c1 | [CH2]C=C + CN(C)c1cccc(N[C]=O)c1 | 3.168 |
| ethynyl | C#CCC(=O)Nc1cccc(N(C)C)c1 | C#C[CH2] + CN(C)c1cccc(N[C]=O)c1 | 3.330 |
| formyl | CN(C)c1cccc(NC(=O)CC=O)c1 | CN(C)c1cccc(N[C]=O)c1 + [CH2]C=O | 3.490 |
| methylthio | CSCC(=O)Nc1cccc(N(C)C)c1 | [CH2]SC + CN(C)c1cccc(N[C]=O)c1 | 3.527 |
| dimethylamino | CN(C)CC(=O)Nc1cccc(N(C)C)c1 | [CH2]N(C)C + CN(C)c1cccc(N[C]=O)c1 | 3.543 |
| amino | CN(C)c1cccc(NC(=O)CN)c1 | CN(C)c1cccc(N[C]=O)c1 + [CH2]N | 3.577 |
| carboxy | CN(C)c1cccc(NC(=O)CC(=O)O)c1 | CN(C)c1cccc(N[C]=O)c1 + [CH2]C(=O)O | 3.630 |
| methoxycarbonyl | COC(=O)CC(=O)Nc1cccc(N(C)C)c1 | [CH2]C(=O)OC + CN(C)c1cccc(N[C]=O)c1 | 3.654 |
| nitro | CN(C)c1cccc(NC(=O)C[N+](=O)[O-])c1 | CN(C)c1cccc(N[C]=O)c1 + [CH2][N+](=O)[O-] | 3.683 |
| methoxy | COCC(=O)Nc1cccc(N(C)C)c1 | [CH2]OC + CN(C)c1cccc(N[C]=O)c1 | 3.691 |
| hydroxy | CN(C)c1cccc(NC(=O)CO)c1 | CN(C)c1cccc(N[C]=O)c1 + [CH2]O | 3.701 |
| bromo | CN(C)c1cccc(NC(=O)CBr)c1 | CN(C)c1cccc(N[C]=O)c1 + [CH2]Br | 3.731 |
| carbamoyl | CN(C)c1cccc(NC(=O)CC(N)=O)c1 | CN(C)c1cccc(N[C]=O)c1 + [CH2]C(N)=O | 3.736 |
| methyl | CCC(=O)Nc1cccc(N(C)C)c1 | [CH2]C + CN(C)c1cccc(N[C]=O)c1 | 3.757 |
| trifluoromethyl | CN(C)c1cccc(NC(=O)CC(F)(F)F)c1 | CN(C)c1cccc(N[C]=O)c1 + [CH2]C(F)(F)F | 3.784 |
| tert-butyl | CN(C)c1cccc(NC(=O)CC(C)(C)C)c1 | CN(C)c1cccc(N[C]=O)c1 + [CH2]C(C)(C)C | 3.792 |
| H | CC(=O)Nc1cccc(N(C)C)c1 | [CH3] + CN(C)c1cccc(N[C]=O)c1 | 3.795 |
| isopropyl | CC(C)CC(=O)Nc1cccc(N(C)C)c1 | [CH2]C(C)C + CN(C)c1cccc(N[C]=O)c1 | 3.807 |
| fluoro | CN(C)c1cccc(NC(=O)CF)c1 | CN(C)c1cccc(N[C]=O)c1 + [CH2]F | 3.846 |
| hydroxymethyl | CN(C)c1cccc(NC(=O)CCO)c1 | CN(C)c1cccc(N[C]=O)c1 + [CH2]CO | 3.904 |

| substituent | molecule | product | bond dissociation enthalpy (eV) |
| --- | --- | --- | --- |
| dimethylamino | CC(C)c1cccc(N(C)C)c1 | CC(C)c1c[c]cc(N(C)C)c1 + [H] | 4.855 |
| tert-butyl | CC(C)c1cccc(C(C)(C)C)c1 | CC(C)c1c[c]cc(C(C)(C)C)c1 + [H] | 4.862 |
| methoxy | COc1cccc(C(C)C)c1 | COc1c[c]cc(C(C)C)c1 + [H] | 4.865 |
| methyl | Cc1cccc(C(C)C)c1 | Cc1c[c]cc(C(C)C)c1 + [H] | 4.867 |
| cyclopropyl | CC(C)c1cccc(C2CC2)c1 | CC(C)c1c[c]cc(C2CC2)c1 + [H] | 4.867 |
| isopropenyl | C=C(C)c1cccc(C(C)C)c1 | C=C(C)c1c[c]cc(C(C)C)c1 + [H] | 4.870 |
| H | CC(C)c1ccccc1 | CC(C)c1c[c]ccc1 + [H] | 4.872 |
| mercapto | CC(C)c1cccc(S)c1 | CC(C)c1c[c]cc(S)c1 + [H] | 4.872 |
| 2-hydroxyethyl | CC(C)c1cccc(CCO)c1 | CC(C)c1c[c]cc(CCO)c1 + [H] | 4.874 |
| phenyl | CC(C)c1cccc(-c2ccccc2)c1 | CC(C)c1c[c]cc(-c2ccccc2)c1 + [H] | 4.875 |
| hydroxy | CC(C)c1cccc(O)c1 | CC(C)c1c[c]cc(O)c1 + [H] | 4.876 |
| bromo | CC(C)c1cccc(Br)c1 | CC(C)c1c[c]cc(Br)c1 + [H] | 4.882 |
| chloro | CC(C)c1cccc(Cl)c1 | CC(C)c1c[c]cc(Cl)c1 + [H] | 4.886 |
| acetoxy | CC(=O)Oc1cccc(C(C)C)c1 | CC(=O)Oc1c[c]cc(C(C)C)c1 + [H] | 4.891 |
| cyano | CC(C)c1cccc(C#N)c1 | CC(C)c1c[c]cc(C#N)c1 + [H] | 4.906 |

**Proton affinity**

| substituent | molecule | product | proton affinity (eV) |
| --- | --- | --- | --- |
| fluoro | O=CC(=O)CF | O=CC(=[OH+])CF | 7.579 |
| chloro | O=CC(=O)CCl | O=CC(=[OH+])CCl | 7.681 |
| H | CC(=O)C=O | CC(=[OH+])C=O | 7.899 |
| hydroxy | O=CC(=O)CO | O=CC(=[OH+])CO | 7.906 |
| ethynyl | C#CCC(=O)C=O | C#CCC(=[OH+])C=O | 7.932 |
| propynyl | CC#CCC(=O)C=O | CC#CCC(=[OH+])C=O | 8.162 |